Geometry, computed (gas phase, Å, at the energy minimum):

C[Si](C)(CCCO)ON[C@H]1C[C@@H](CCO)c2sc(F)nc21, C13H23FN2O3SSi

Rotational constants (GHz): 0.338, 0.153, 0.122

44
C[Si](C)(CCCO)ON[C@H]1C[C@@H](CCO)c2sc(F)nc21 C13H23FN2O3SSi
H -3.594 -0.262 -0.428
H 1.151 -0.567 1.958
C -2.867 0.463 -0.061
H 2.826 -2.765 1.420
C 3.535 -1.449 -0.150
C -1.727 1.760 -1.715
H 4.424 1.720 0.502
H 0.846 1.686 -1.993
C 1.444 -2.940 -0.189
C -1.417 -0.078 -0.261
H 3.777 -1.537 -1.213
H 0.770 -2.223 0.291
Si 2.581 0.142 0.051
H 1.325 -1.889 -1.799
H 1.166 1.194 1.776
H -4.187 1.231 1.461
H 4.496 -1.333 0.360
C -2.704 3.514 -2.456
C -0.782 0.628 -1.481
C -2.837 1.665 -0.951
C 2.864 -2.745 0.327
H -3.383 -0.177 3.308
S -3.897 2.975 -1.313
N -1.633 2.821 -2.590
O -4.176 -1.347 1.785
H 2.547 0.364 2.496
H 1.096 -3.939 0.072
C 1.778 0.293 1.723
H -2.473 1.497 1.782
C -3.196 0.775 1.396
O 1.440 0.013 -1.175
H -0.817 0.186 0.611
H 4.157 1.548 -1.233
H 3.469 -3.598 0.015
N 0.547 1.154 -1.178
C -3.178 -0.459 2.272
H -2.192 -0.933 2.238
H -0.729 -0.037 -2.350
C 3.656 1.624 -0.268
H -4.166 -2.142 2.320
F -2.939 4.617 -3.139
H -1.402 -1.161 -0.366
O 1.340 -2.831 -1.597
H 3.062 2.538 -0.261

C1C[C@H]2NCS[C@H]2CO1, C6H11NOS

Rotational constants (GHz): 2.590, 1.207, 0.948

20
C1C[C@H]2NCS[C@H]2CO1 C6H11NOS
H -0.556 1.745 2.038
H 0.813 0.398 -1.771
C -0.310 0.865 1.449
N -0.749 -0.792 -1.162
H 1.660 -1.700 -0.570
H 2.419 -0.171 -0.123
C 1.491 -0.742 -0.077
H 1.968 -1.389 1.928
H -1.518 0.298 -2.757
C 0.411 0.029 -0.825
C -1.742 0.093 -1.714
O 0.850 0.288 2.016
H -2.740 -0.324 -1.628
H 0.612 2.067 -0.083
H -1.151 0.164 1.527
H -1.116 -1.219 -0.319
C 1.136 -0.947 1.385
C -0.092 1.239 -0.013
H 0.271 -1.616 1.493
S -1.658 1.712 -0.796

C1C[C@H]2NCS[C@@H]2CO1, C6H11NOS

Rotational constants (GHz): 2.618, 1.168, 0.857

20
C1C[C@H]2NCS[C@@H]2CO1 C6H11NOS
H 0.205 -2.037 -1.984
N 0.993 1.001 1.336
H 3.094 1.018 1.372
H 0.636 -1.556 0.422
H 1.057 0.315 2.081
H -3.103 -0.662 -0.158
S 2.398 -0.277 -0.598
C -2.108 -0.321 -0.434
C 2.273 1.099 0.668
O -1.475 -1.432 -1.047
C -0.162 -1.135 -1.500
H -2.211 0.490 -1.167
H -0.177 -0.320 -2.234
C -1.345 0.198 0.785
H 2.339 2.040 0.129
H -1.839 1.086 1.179
H 0.015 1.282 -0.448
C 0.675 -0.736 -0.300
H -1.332 -0.566 1.565
C 0.063 0.512 0.332

Cc1ccc(/N=C\C=C/Oc2ccccc2)cc1, C16H15NO

Rotational constants (GHz): 1.466, 0.131, 0.124

33
Cc1ccc(/N=C\C=C/Oc2ccccc2)cc1 C16H15NO
C 2.664 2.619 -2.900
C 1.273 2.262 -0.962
C 1.714 2.733 -5.232
H -0.279 -2.151 0.483
C -2.273 -2.578 2.116
C -1.176 -2.114 2.830
H -1.624 -3.770 5.737
H -2.471 -2.215 1.118
O -0.296 -1.188 2.316
H 1.847 3.787 -5.482
C 1.558 2.549 -3.749
H 3.647 2.785 -3.322
H 2.584 2.195 -5.606
H 0.836 2.374 -5.766
C 0.307 2.339 -3.174
C -0.075 -1.208 0.975
H -0.080 -2.144 4.662
C 0.717 1.117 0.988
C -1.807 -3.440 4.724
H 0.615 -0.253 -0.731
H 3.388 2.571 -0.874
C -0.938 -2.533 4.134
C 0.414 -0.145 0.324
H -3.572 -4.641 4.477
C -3.130 -3.496 2.718
C 0.160 2.192 -1.798
N 1.147 2.193 0.441
H -3.985 -3.861 2.167
H -0.568 2.286 -3.809
H -0.819 2.035 -1.365
C 2.528 2.494 -1.524
H 0.595 1.137 2.066
C -2.902 -3.931 4.017

Cc1ccc(/N=C\C=C\Oc2ccccc2)cc1, C16H15NO

Rotational constants (GHz): 0.554, 0.290, 0.218

33
Cc1ccc(/N=C\C=C\Oc2ccccc2)cc1 C16H15NO
H -2.616 2.178 1.684
H 0.037 -0.681 1.033
C 3.421 -0.244 -1.068
H -0.817 2.873 -3.018
C -2.263 2.399 -0.427
C -2.430 1.675 0.746
C 3.510 0.327 0.197
H 3.049 0.084 2.296
C -1.617 -1.138 2.405
C 2.393 -1.575 1.122
H 2.751 -1.933 -2.211
N -2.573 -0.436 1.923
C 0.609 -2.047 2.544
C -2.049 1.761 -1.650
H -2.112 1.964 -3.789
H 3.824 0.277 -1.925
H -2.134 -1.449 -0.515
H 1.822 -3.126 -0.232
H 0.329 -2.622 3.416
C 2.817 -1.486 -1.230
H -1.862 -0.152 -2.599
O 1.908 -2.260 2.230
C 2.993 -0.339 1.304
C -2.010 0.369 -1.661
C -2.359 0.283 0.727
C 2.296 -2.161 -0.131
H 3.981 1.290 0.326
H -2.474 3.450 -2.912
H -2.312 3.480 -0.394
C -0.257 -1.249 1.903
C -1.855 2.555 -2.912
H -1.843 -1.699 3.310
C -2.159 -0.367 -0.491